**Computed enthalpies of isomers (isolated molecules, 298.15 K)**

**C5H10OS (±0.7 kJ/mol)**

isomer: ΔH relative to the lowest isomer listed (kJ/mol)
C/C(S)=C/CCO: 0.0
C/C(S)=C\CCO: 1.7

**C13H21F6NO2S (±1.4 kJ/mol)**

C[C@H](O[C@@H]1SCC(C(F)(F)F)(C(F)(F)F)C[C@@H]1CCO)N(C)C: 0.0
C[C@H](O[C@H]1SCC(C(F)(F)F)(C(F)(F)F)C[C@@H]1CCO)N(C)C: 6.2
C[C@H](O[C@H]1SCC(C(F)(F)F)(C(F)(F)F)C[C@H]1CCO)N(C)C: 14.3

**C14H18N2O3 (±3 kJ/mol)**

COC(=O)[C@]12CN[C@H](O)C[C@H]1c1ccc(N)cc1C2: 0.0
O=C(O[C@@H]1[C@H]2CCCC[C@H]21)n1cc2c(n1)CCOC2: 204.4

**C11H20N2S (±1 kJ/mol)**

C=C[C@H]1CCN[C@H]2SCCCNC[C@H]12: 0.0
C=C[C@H]1CCN[C@@H]2SCCCNC[C@H]12: 10.1
C=C[C@H]1CCN[C@@H]2SCCCNC[C@@H]12: 12.3
C=C[C@H]1CCN[C@H]2SCCCNC[C@@H]12: 12.8

**C9H17Cl (±0.8 kJ/mol)**

CC(C)(C)[C@H]1CCC[C@@H]1Cl: 0.0
CC(C)(C)[C@H]1CCC[C@H]1Cl: 8.6

**C5H7NO5S (±0.9 kJ/mol)**

C[S@](=O)CC(=O)O/N=C/C(=O)O: 0.0
C[S@](=O)CC(=O)O/N=C\C(=O)O: 4.9